# Computed bond dissociation enthalpies of COc1[nH]ncc1C(N)=O (gas phase, 298.15 K, some bonds left out, ±2 kJ/mol)

| bond | radicals formed | bond dissociation enthalpy (kJ/mol) |
| --- | --- | --- |
| C-H | COc1[nH]n[c]c1C(N)=O + hydrogen atom ([H]) | 482 |
| N-H | COc1[nH]ncc1C([NH])=O + hydrogen atom ([H]) | 462 |
| C-C | COc1[c]cn[nH]1 + N[C]=O | 454 |
| C-H | [CH2]Oc1[nH]ncc1C(N)=O + hydrogen atom ([H]) | 412 |
| C-N | COc1[nH]ncc1[C]=O + amino radical ([NH2]) | 402 |
| N-H | COC1=C(C(N)=O)C=N[N]1 + hydrogen atom ([H]) | 397 |
| C-O | methyl radical ([CH3]) + NC(=O)c1cn[nH]c1[O] | 216 |